Geometry and vibrations of C=C(C)c1cc([Si](C)(C)C)n[nH]1, C9H16N2Si (computed, isolated molecules, Å, at the energy minimum)

28
C=C(C)c1cc([Si](C)(C)C)n[nH]1
H 1.349 1.934 2.008
H 1.276 0.908 -0.596
C -0.112 -0.270 -1.833
C -0.229 -1.598 3.112
H -1.686 1.235 3.858
C 1.573 0.638 -3.451
H 1.793 0.714 -4.513
C 0.281 -0.091 -3.228
C 0.428 0.250 -0.670
H -0.135 -0.395 -5.270
H -1.407 -1.040 -4.106
N -1.157 -1.034 -1.427
H -1.113 -2.175 2.838
H -2.637 0.533 2.545
H -0.229 -1.467 4.195
C -0.362 -0.255 0.391
C -0.460 -0.537 -4.250
C 1.344 0.982 2.540
C -1.709 1.055 2.782
Si -0.241 0.044 2.231
H 0.649 -2.184 2.840
H 2.398 0.124 -2.957
H -1.761 -1.594 -2.000
N -1.328 -1.047 -0.097
H 2.212 0.408 2.211
H 1.471 1.195 3.603
H -1.732 2.021 2.278
H 1.523 1.646 -3.036

Harmonic vibrations (cm^-1): 10, 23, 74, 78, 151, 157, 163, 168, 172, 189, 195, 204, 210, 305, 310, 338, 424, 474, 492, 557, 618, 636, 648, 677, 689, 706, 713, 759, 769, 779, 828, 865, 867, 869, 892, 941, 985, 1022, 1034, 1072, 1121, 1168, 1215, 1286, 1287, 1294, 1319, 1384, 1404, 1428, 1441, 1456, 1461, 1462, 1468, 1470, 1471, 1479, 1488, 1507, 1584, 1692, 3027, 3028, 3029, 3039, 3104, 3109, 3111, 3111, 3113, 3116, 3118, 3136, 3151, 3238, 3256, 3674
Zero-point energy: 146.3 kcal/mol
Entropy at 298.15 K (vibrations below 60 cm^-1 counted as 60): 513.6 J/(mol K)
Rotational constants (GHz): 1.733, 0.405, 0.367